## Conformers of CC(C)N1CC[C@H]2N[C@H]2C1, calculated (isolated molecules, atoms numbered as in the SMILES, hydrogens last, ±0.4 kJ/mol)

conformer: shape, energy above the lowest (kJ/mol)
1: C1-C2-N4-C5 -74°, 0.0
2: C1-C2-N4-C5 166°, 3.3
3: C1-C2-N4-C5 75°, 3.4
4: C1-C2-N4-C5 -65°, 4.3
5: C1-C2-N4-C5 -172°, 5.7